Computed conformers (gas phase, atoms numbered as in the SMILES, hydrogens last, ±0.1 kcal/mol)

C/C=C\c1cccc([N+](=O)[O-])c1:

conformer,shape,energy above the lowest (kcal/mol)
1,C2-C3-C4-C5 145°; C7-C8-N9-O10 -180°,0.00
2,C2-C3-C4-C5 -40°; C7-C8-N9-O10 -179°,0.22

CC/C=C/c1cccc(-c2ccc(C#N)cc2)c1:

conformer,shape,energy above the lowest (kcal/mol)
1,C1-C2-C3-C4 120°; C3-C4-C5-C6 -166°; C8-C9-C10-C11 39°,0.00
2,C1-C2-C3-C4 118°; C3-C4-C5-C6 161°; C8-C9-C10-C11 140°,0.03
3,C1-C2-C3-C4 121°; C3-C4-C5-C6 17°; C8-C9-C10-C11 -141°,0.05
4,C1-C2-C3-C4 117°; C3-C4-C5-C6 160°; C8-C9-C10-C11 -143°,0.07
5,C1-C2-C3-C4 -1°; C3-C4-C5-C6 -162°; C8-C9-C10-C11 142°,0.20

CC/C=C\c1cccc(Br)c1:

conformer,shape,energy above the lowest (kcal/mol)
1,C1-C2-C3-C4 110°; C3-C4-C5-C6 141°,0.00
2,C1-C2-C3-C4 140°; C3-C4-C5-C6 -144°,0.06
3,C1-C2-C3-C4 111°; C3-C4-C5-C6 -43°,0.17
4,C1-C2-C3-C4 137°; C3-C4-C5-C6 39°,0.18

CC/C=C\c1cccc(C(=O)OC)c1:

conformer,shape,energy above the lowest (kcal/mol)
1,C1-C2-C3-C4 -109°; C3-C4-C5-C6 -141°; C8-C9-C10-O11 -179°; C9-C10-O12-C13 180°,0.00
2,C1-C2-C3-C4 109°; C3-C4-C5-C6 141°; C8-C9-C10-O11 -2°; C9-C10-O12-C13 179°,0.06
3,C1-C2-C3-C4 137°; C3-C4-C5-C6 -143°; C8-C9-C10-O11 1°; C9-C10-O12-C13 179°,0.19
4,C1-C2-C3-C4 -111°; C3-C4-C5-C6 41°; C8-C9-C10-O11 179°; C9-C10-O12-C13 179°,0.32
5,C1-C2-C3-C4 134°; C3-C4-C5-C6 41°; C8-C9-C10-O11 0°; C9-C10-O12-C13 -180°,0.34

CC/C=C/c1cccc(CC(=O)O)c1:

conformer,shape,energy above the lowest (kcal/mol)
1,C1-C2-C3-C4 120°; C3-C4-C5-C6 -167°; C8-C9-C10-C11 109°; C9-C10-C11-O12 93°; C10-C11-O13-H27 176°,0.00
2,C1-C2-C3-C4 117°; C3-C4-C5-C6 -18°; C8-C9-C10-C11 -76°; C9-C10-C11-O12 98°; C10-C11-O13-H27 177°,0.17
3,C1-C2-C3-C4 0°; C3-C4-C5-C6 14°; C8-C9-C10-C11 104°; C9-C10-C11-O12 98°; C10-C11-O13-H27 177°,0.27
4,C1-C2-C3-C4 -119°; C3-C4-C5-C6 -168°; C8-C9-C10-C11 71°; C9-C10-C11-O12 -11°; C10-C11-O13-H27 179°,0.53
5,C1-C2-C3-C4 122°; C3-C4-C5-C6 15°; C8-C9-C10-C11 -109°; C9-C10-C11-O12 -8°; C10-C11-O13-H27 179°,0.59

CC/C=C\c1cccc(OC(C)=O)c1:

conformer,shape,energy above the lowest (kcal/mol)
1,C1-C2-C3-C4 -111°; C3-C4-C5-C6 -139°; C8-C9-O10-C11 129°; C9-O10-C11-C12 -179°,0.00
2,C1-C2-C3-C4 108°; C3-C4-C5-C6 144°; C8-C9-O10-C11 119°; C9-O10-C11-C12 179°,0.85
3,C1-C2-C3-C4 109°; C3-C4-C5-C6 142°; C8-C9-O10-C11 71°; C9-O10-C11-C12 -179°,0.89
4,C1-C2-C3-C4 -137°; C3-C4-C5-C6 142°; C8-C9-O10-C11 60°; C9-O10-C11-C12 180°,0.91
5,C1-C2-C3-C4 111°; C3-C4-C5-C6 -43°; C8-C9-O10-C11 -123°; C9-O10-C11-C12 -180°,0.94